## Reaction thermochemistry, calculated (gas phase, 298.15 K, ±3 kJ/mol)

reaction,ΔH (kJ/mol),Gibbs energy of reaction (kJ/mol)
CC#CCCC(O)=CNC(C)=O = CC#CCC=C=CNC(C)=O + water (O),130.7,77.8
CC#CCC(Br)C(Br)=CNC(C)=O = CC#CCC=C=CNC(C)=O + bromine (BrBr),188.1,136.7
CC#CCC=CC(O)NC(C)=O = CC#CCC=C=CNC(C)=O + water (O),112.7,62.4
CC(=O)NC=C=CCC#CCCl + hydrogen chloride (Cl) = CC#CCC=C=CNC(C)=O + chlorine (ClCl),100.5,96.0
CC(C)c1cccc(CCCl)c1N + hydrogen chloride (Cl) = CCc1cccc(C(C)C)c1N + chlorine (ClCl),122.5,118.5
propane (CCC) + CCc1cccc(C)c1N = CCc1cccc(C(C)C)c1N + methane (C),-9.1,-0.3
ethane (CC) + Cc1cccc(C(C)C)c1N = CCc1cccc(C(C)C)c1N + methane (C),-7.5,-3.9
CCc1ccc(Cl)c(C(C)C)c1N + hydrogen chloride (Cl) = CCc1cccc(C(C)C)c1N + chlorine (ClCl),112.6,112.1
NC(=O)c1nc(B(O)O)c(C(Cl)OC2CCNC2)o1 + hydrogen chloride (Cl) = NC(=O)c1nc(B(O)O)c(COC2CCNC2)o1 + chlorine (ClCl),131.4,130.5
ammonia (N) + O=C(O)c1nc(B(O)O)c(COC2CCNC2)o1 = NC(=O)c1nc(B(O)O)c(COC2CCNC2)o1 + water (O),-20.5,-20.2
NC(=O)c1nc(B(O)O)c(COC2CNC(Cl)C2)o1 + hydrogen chloride (Cl) = NC(=O)c1nc(B(O)O)c(COC2CCNC2)o1 + chlorine (ClCl),147.8,143.1